Geometry, calculated (gas phase, Å, at the energy minimum):

35
C11H18BrF2NOS
C 3.032 0.710 1.747
H -2.125 -1.996 2.085
C -0.961 -1.755 0.415
Br 2.112 -2.787 0.750
H -1.920 1.634 -1.412
H 2.610 0.758 2.739
C -0.230 -1.636 2.671
H -0.933 2.498 0.621
H 3.917 1.291 1.537
H -2.108 1.532 -3.874
C -0.332 0.653 -0.321
H -1.829 -1.677 -0.232
H 0.143 -2.667 2.654
H 0.544 -1.194 -0.975
F 1.245 0.672 -2.147
O 0.852 -0.792 2.306
N -1.349 -1.421 1.784
S -1.803 -0.456 -2.550
C -1.665 0.624 -1.100
C 0.726 1.414 -1.127
H 0.322 1.635 1.517
H -0.396 1.032 -3.843
H 1.554 1.755 -0.514
H -0.586 -2.780 0.328
C 1.290 -0.915 1.011
C 2.489 -0.054 0.801
C -0.584 1.512 0.928
H -0.496 -1.350 3.685
C -1.423 0.687 -3.891
C 0.157 -0.808 -0.035
H 2.921 -0.119 -0.189
H -2.443 0.306 -0.408
F 0.178 2.523 -1.704
H -1.573 0.128 -4.811
H -1.336 1.045 1.557
SMILES: C=C[C@@]1(Br)OCNC[C@H]1[C@](C)(CSC)C(F)F